# Bond strengths (calculated, isolated molecules, 298.15 K, some bonds left out, ±0.02 eV)

## CC(=O)C1CNC(N)N1

| bond | radicals formed | bond dissociation enthalpy (eV) |
| --- | --- | --- |
| C-C | [CH3] (methyl radical) + NC1NCC([C]=O)N1 | 3.750 |
| C-C | C[C]=O (acetyl radical) + NC1N[CH]CN1 | 3.407 |
| C-N | CC(=O)C1CN[CH]N1 + [NH2] (amino radical) | 3.742 |
| C-H | [CH2]C(=O)C1CNC(N)N1 + [H] (hydrogen atom) | 4.181 |
| C-H | CC(=O)[C]1CNC(N)N1 + [H] (hydrogen atom) | 3.416 |
| C-H | CC(=O)C1[CH]NC(N)N1 + [H] (hydrogen atom) | 4.000 |
| N-H | CC(=O)C1C[N]C(N)N1 + [H] (hydrogen atom) | 4.161 |
| C-H | CC(=O)C1CN[C](N)N1 + [H] (hydrogen atom) | 3.996 |
| N-H | CC(=O)C1CNC([NH])N1 + [H] (hydrogen atom) | 4.551 |
| N-H | CC(=O)C1CNC(N)[N]1 + [H] (hydrogen atom) | 4.206 |

## CC(=O)C1CSCSC1

| bond | radicals formed | bond dissociation enthalpy (eV) |
| --- | --- | --- |
| C-C | [CH3] (methyl radical) + O=[C]C1CSCSC1 | 3.620 |
| C-C | C[C]=O (acetyl radical) + [CH]1CSCSC1 | 3.392 |
| C-H | [CH2]C(=O)C1CSCSC1 + [H] (hydrogen atom) | 4.126 |
| C-H | CC(=O)[C]1CSCSC1 + [H] (hydrogen atom) | 3.756 |
| C-H | CC(=O)C1CS[CH]SC1 + [H] (hydrogen atom) | 3.824 |

## CC(=O)C1SCCCS1

| bond | radicals formed | bond dissociation enthalpy (eV) |
| --- | --- | --- |
| C-C | [CH3] (methyl radical) + O=[C]C1SCCCS1 | 3.651 |
| C-C | C[C]=O (acetyl radical) + [CH]1SCCCS1 | 3.106 |
| C-H | [CH2]C(=O)C1SCCCS1 + [H] (hydrogen atom) | 4.185 |
| C-H | CC(=O)C1S[CH]CCS1 + [H] (hydrogen atom) | 4.169 |
| C-H | CC(=O)C1SC[CH]CS1 + [H] (hydrogen atom) | 4.201 |